Effects of one substituent (computed, gas phase, 298.15 K, from a machine-learned potential, ±2 kJ/mol):

Bond dissociation enthalpy

| substituent | molecule | product | bond dissociation enthalpy (kJ/mol) |
| --- | --- | --- | --- |
| isopropenyl | C=C(C)C(CO)C[Si](C)(C)C | C=C(C)[C](CO)C[Si](C)(C)C + [H] | 356.2 |
| dihydroxyboryl | C[Si](C)(C)CC(CO)B(O)O | C[Si](C)(C)C[C](CO)B(O)O + [H] | 363.2 |
| dimethylphosphino | CP(C)C(CO)C[Si](C)(C)C | CP(C)[C](CO)C[Si](C)(C)C + [H] | 383.0 |
| methoxymethyl | COCC(CO)C[Si](C)(C)C | COC[C](CO)C[Si](C)(C)C + [H] | 394.5 |
| carboxymethyl | C[Si](C)(C)CC(CO)CC(=O)O | C[Si](C)(C)C[C](CO)CC(=O)O + [H] | 395.3 |
| acetoxy | CC(=O)OC(CO)C[Si](C)(C)C | CC(=O)O[C](CO)C[Si](C)(C)C + [H] | 403.5 |
| H | C[Si](C)(C)CCCO | C[Si](C)(C)C[CH]CO + [H] | 405.0 |

Proton affinity

| substituent | molecule | product | proton affinity (kJ/mol) |
| --- | --- | --- | --- |
| nitro | N#Cc1cncc([N+](=O)[O-])c1 | N#Cc1c[nH+]cc([N+](=O)[O-])c1 | 822.1 |
| cyano | N#Cc1cncc(C#N)c1 | N#Cc1c[nH+]cc(C#N)c1 | 823.8 |
| trifluoromethyl | N#Cc1cncc(C(F)(F)F)c1 | N#Cc1c[nH+]cc(C(F)(F)F)c1 | 840.2 |
| methylsulfonyl | CS(=O)(=O)c1cncc(C#N)c1 | CS(=O)(=O)c1c[nH+]cc(C#N)c1 | 847.1 |
| fluoro | N#Cc1cncc(F)c1 | N#Cc1c[nH+]cc(F)c1 | 848.9 |
| formyl | N#Cc1cncc(C=O)c1 | N#Cc1c[nH+]cc(C=O)c1 | 852.6 |
| chloro | N#Cc1cncc(Cl)c1 | N#Cc1c[nH+]cc(Cl)c1 | 854.9 |
| bromo | N#Cc1cncc(Br)c1 | N#Cc1c[nH+]cc(Br)c1 | 857.8 |
| carboxy | N#Cc1cncc(C(=O)O)c1 | N#Cc1c[nH+]cc(C(=O)O)c1 | 860.9 |
| acetyl | CC(=O)c1cncc(C#N)c1 | CC(=O)c1c[nH+]cc(C#N)c1 | 868.1 |
| carbamoyl | N#Cc1cncc(C(N)=O)c1 | N#Cc1c[nH+]cc(C(N)=O)c1 | 869.6 |
| ethynyl | C#Cc1cncc(C#N)c1 | C#Cc1c[nH+]cc(C#N)c1 | 870.3 |
| methoxycarbonyl | COC(=O)c1cncc(C#N)c1 | COC(=O)c1c[nH+]cc(C#N)c1 | 872.7 |
| mercapto | N#Cc1cncc(S)c1 | N#Cc1c[nH+]cc(S)c1 | 873.8 |
| H | N#Cc1cccnc1 | N#Cc1ccc[nH+]c1 | 874.2 |
| hydroxy | N#Cc1cncc(O)c1 | N#Cc1c[nH+]cc(O)c1 | 877.4 |
| acetoxy | CC(=O)Oc1cncc(C#N)c1 | CC(=O)Oc1c[nH+]cc(C#N)c1 | 883.6 |
| vinyl | C=Cc1cncc(C#N)c1 | C=Cc1c[nH+]cc(C#N)c1 | 886.7 |
| methyl | Cc1cncc(C#N)c1 | Cc1c[nH+]cc(C#N)c1 | 889.1 |
| methylthio | CSc1cncc(C#N)c1 | CSc1c[nH+]cc(C#N)c1 | 890.6 |
| methoxy | COc1cncc(C#N)c1 | COc1c[nH+]cc(C#N)c1 | 891.7 |
| ethyl | CCc1cncc(C#N)c1 | CCc1c[nH+]cc(C#N)c1 | 893.4 |
| phenyl | N#Cc1cncc(-c2ccccc2)c1 | N#Cc1c[nH+]cc(-c2ccccc2)c1 | 897.0 |
| isopropyl | CC(C)c1cncc(C#N)c1 | CC(C)c1c[nH+]cc(C#N)c1 | 897.2 |
| hydroxymethyl | N#Cc1cncc(CO)c1 | N#Cc1c[nH+]cc(CO)c1 | 897.5 |
| cyclopropyl | N#Cc1cncc(C2CC2)c1 | N#Cc1c[nH+]cc(C2CC2)c1 | 899.1 |
| acetamido | CC(=O)Nc1cncc(C#N)c1 | CC(=O)Nc1c[nH+]cc(C#N)c1 | 900.4 |
| amino | N#Cc1cncc(N)c1 | N#Cc1c[nH+]cc(N)c1 | 902.0 |
| tert-butyl | CC(C)(C)c1cncc(C#N)c1 | CC(C)(C)c1c[nH+]cc(C#N)c1 | 902.9 |
| aminomethyl | N#Cc1cncc(CN)c1 | N#Cc1c[nH+]cc(CN)c1 | 903.1 |
| benzyl | N#Cc1cncc(Cc2ccccc2)c1 | N#Cc1c[nH+]cc(Cc2ccccc2)c1 | 903.8 |
| dimethylamino | CN(C)c1cncc(C#N)c1 | CN(C)c1c[nH+]cc(C#N)c1 | 924.8 |

| substituent | molecule | product | proton affinity (kJ/mol) |
| --- | --- | --- | --- |
| cyano | N#CCC(C=O)c1ccncc1 | N#CCC(C=[OH+])c1ccncc1 | 764.4 |
| trifluoromethoxy | O=CC(COC(F)(F)F)c1ccncc1 | [OH+]=CC(COC(F)(F)F)c1ccncc1 | 783.2 |
| H | CC(C=O)c1ccncc1 | CC(C=[OH+])c1ccncc1 | 791.2 |
| isopropenyl | C=C(C)CC(C=O)c1ccncc1 | C=C(C)CC(C=[OH+])c1ccncc1 | 804.6 |
| hydroxy | O=CC(CO)c1ccncc1 | OCC(C=[OH+])c1ccncc1 | 820.0 |
| 4-methoxyphenyl | COc1ccc(CC(C=O)c2ccncc2)cc1 | COc1ccc(CC(C=[OH+])c2ccncc2)cc1 | 828.1 |